Computed geometry and vibrations of CCO[C@@]12CC[C@@H](CC)S[C@@H]1[C@@H](C)[C@H](S)C2, C13H24OS2 (gas phase, Å, at the energy minimum)

40
CCO[C@@]12CC[C@@H](CC)S[C@@H]1[C@@H](C)[C@H](S)C2 C13H24OS2
H -2.43 2.22 -1.91
H -1.26 -0.57 1.72
H -3.79 1.47 -1.10
C 2.92 3.05 0.65
H -0.74 -2.06 0.17
H -3.73 -0.42 -2.75
C 0.33 -1.97 -0.04
H 2.19 1.64 -0.80
H -2.38 -0.52 -0.59
C -0.81 0.41 1.50
C -1.94 0.47 -0.78
H -1.27 2.16 0.34
H -2.40 0.36 -3.60
S -0.38 0.24 -1.67
H 0.12 -2.74 -2.04
S 0.17 -3.35 2.30
H 2.06 -2.67 1.03
H 3.85 3.25 0.12
H 1.00 -0.73 2.91
H -3.98 1.13 -3.54
H -0.73 0.94 2.45
C 0.61 0.20 0.98
C -1.71 1.19 0.54
C 1.11 -2.19 1.27
H 1.75 -2.89 -1.38
C 0.63 -0.51 -0.38
H 2.20 3.82 0.39
H 1.09 -3.51 3.26
C 1.35 -0.80 1.88
C -2.89 1.26 -1.68
H 2.42 -0.57 1.88
H -2.68 1.35 1.02
H 0.47 -3.98 -0.83
C 0.69 -2.95 -1.14
H 3.11 0.91 0.53
O 1.18 1.50 0.99
C 2.38 1.69 0.28
H 1.65 -0.47 -0.78
C -3.27 0.54 -2.97
H 3.11 3.10 1.72

Harmonic vibrations (cm^-1): 30, 45, 69, 84, 101, 119, 144, 170, 182, 194, 219, 225, 230, 245, 256, 266, 288, 319, 329, 348, 381, 405, 436, 446, 475, 504, 536, 585, 638, 649, 721, 745, 808, 834, 837, 856, 868, 894, 937, 940, 951, 955, 972, 1015, 1032, 1051, 1070, 1083, 1089, 1105, 1118, 1126, 1133, 1146, 1155, 1162, 1176, 1190, 1213, 1223, 1236, 1262, 1280, 1289, 1305, 1313, 1314, 1325, 1337, 1342, 1355, 1382, 1385, 1396, 1401, 1403, 1412, 1421, 1432, 1477, 1485, 1490, 1491, 1492, 1501, 1506, 1507, 1509, 1511, 1532, 2699, 2995, 3012, 3022, 3025, 3027, 3029, 3038, 3039, 3041, 3045, 3048, 3056, 3067, 3072, 3080, 3091, 3105, 3110, 3113, 3121, 3123, 3128, 3134
Zero-point energy: 9.586 eV
Entropy at 298.15 K (vibrations below 60 cm^-1 counted as 60): 567.2 J/(mol K)
Rotational constants (GHz): 0.467, 0.355, 0.258